Bond dissociation enthalpies of C#Cc1ocnc1CNC1CNCC(O)C1C(C)=O (calculated, gas phase, 298.15 K, machine-learned potential, ±3 kJ/mol)

bond: radicals formed | bond dissociation enthalpy (kJ/mol)
- C-C: [C]#C + CC(=O)C1C(O)CNCC1NCc1[c]ocn1 | 632
- C-H: [C]#Cc1ocnc1CNC1CNCC(O)C1C(C)=O + [H] (hydrogen atom) | 530
- C-H: C#Cc1o[c]nc1CNC1CNCC(O)C1C(C)=O + [H] (hydrogen atom) | 505
- O-H: C#Cc1ocnc1CNC1CNCC([O])C1C(C)=O + [H] (hydrogen atom) | 460
- C-C: C#Cc1[c]nco1 + [CH2]NC1CNCC(O)C1C(C)=O | 446
- C-O: C#Cc1ocnc1CNC1CNC[CH]C1C(C)=O + [OH] (hydroxyl radical) | 425
- N-H: C#Cc1ocnc1CNC1C[N]CC(O)C1C(C)=O + [H] (hydrogen atom) | 418
- C-H: C#Cc1ocnc1CNC1CNCC(O)C1C([CH2])=O + [H] (hydrogen atom) | 414
- C-H: C#Cc1ocnc1CNC1[CH]NCC(O)C1C(C)=O + [H] (hydrogen atom) | 409
- C-H: C#Cc1ocnc1CN[C]1CNCC(O)C1C(C)=O + [H] (hydrogen atom) | 403
- C-H: C#Cc1ocnc1CNC1CN[CH]C(O)C1C(C)=O + [H] (hydrogen atom) | 402
- N-H: C#Cc1ocnc1C[N]C1CNCC(O)C1C(C)=O + [H] (hydrogen atom) | 400
- C-H: C#Cc1ocnc1CNC1CNC[C](O)C1C(C)=O + [H] (hydrogen atom) | 400
- C-H: C#Cc1ocnc1CNC1CNCC(O)[C]1C(C)=O + [H] (hydrogen atom) | 393
- C-C: C#Cc1ocnc1CNC1CNCC(O)C1[C]=O + [CH3] (methyl radical) | 374
- C-N: C#Cc1ocnc1C[NH] + CC(=O)C1[CH]CNCC1O | 366
- C-C: C#Cc1ocnc1CNC1[CH]C(O)CNC1 + C[C]=O (acetyl radical) | 361
- C-H: C#Cc1ocnc1[CH]NC1CNCC(O)C1C(C)=O + [H] (hydrogen atom) | 351
- C-N: C#Cc1ocnc1[CH2] + CC(=O)C1C([NH])CNCC1O | 297